# Calculated vibrations (gas phase, harmonic)

## CC/C=C\C(=O)OC[Si](C)(C)C, C9H18O2Si

Harmonic vibrations (cm^-1): 13, 21, 43, 57, 83, 140, 148, 154, 164, 180, 196, 196, 217, 221, 233, 246, 302, 323, 401, 443, 553, 601, 673, 682, 690, 702, 712, 722, 750, 779, 810, 822, 840, 869, 873, 878, 890, 949, 1011, 1016, 1045, 1096, 1140, 1231, 1267, 1283, 1285, 1288, 1294, 1309, 1325, 1352, 1408, 1449, 1456, 1462, 1464, 1467, 1470, 1476, 1481, 1494, 1506, 1512, 1697, 1756, 3024, 3030, 3031, 3038, 3046, 3051, 3105, 3107, 3109, 3110, 3111, 3115, 3125, 3125, 3135, 3136, 3152, 3204
Zero-point energy: 666 kJ/mol
Entropy at 298.15 K (vibrations below 60 cm^-1 counted as 60): 542.3 J/(mol K)
Rotational constants (GHz): 1.513, 0.405, 0.371

## CC/C=C\C(=O)OCc1ccc(C)cc1, C13H16O2

Harmonic vibrations (cm^-1): 14, 25, 31, 41, 47, 73, 119, 170, 198, 228, 260, 270, 324, 340, 380, 413, 419, 437, 473, 520, 603, 651, 712, 720, 733, 770, 812, 829, 836, 856, 865, 866, 929, 968, 990, 993, 1006, 1012, 1030, 1042, 1045, 1065, 1097, 1133, 1139, 1203, 1212, 1239, 1251, 1265, 1290, 1309, 1331, 1351, 1356, 1401, 1408, 1418, 1446, 1452, 1494, 1496, 1497, 1502, 1506, 1514, 1557, 1625, 1666, 1696, 1766, 3039, 3039, 3052, 3087, 3105, 3110, 3127, 3129, 3134, 3147, 3150, 3167, 3174, 3183, 3201, 3204
Zero-point energy: 687 kJ/mol
Entropy at 298.15 K (vibrations below 60 cm^-1 counted as 60): 526.4 J/(mol K)
Rotational constants (GHz): 1.156, 0.273, 0.244

## CC/C=C/C(=O)OCc1ccc([N+](=O)[O-])cc1, C12H13NO4

Harmonic vibrations (cm^-1): 16, 23, 42, 55, 70, 95, 113, 146, 194, 204, 234, 251, 292, 298, 311, 381, 402, 418, 450, 528, 530, 554, 641, 649, 677, 711, 735, 769, 785, 822, 854, 871, 876, 887, 902, 934, 987, 1002, 1009, 1012, 1022, 1037, 1063, 1112, 1120, 1124, 1133, 1197, 1200, 1243, 1288, 1297, 1322, 1336, 1340, 1351, 1387, 1388, 1410, 1425, 1451, 1475, 1498, 1509, 1516, 1536, 1587, 1652, 1657, 1708, 1775, 3027, 3044, 3055, 3089, 3118, 3127, 3150, 3160, 3188, 3209, 3212, 3236, 3236
Zero-point energy: 620 kJ/mol
Entropy at 298.15 K (vibrations below 60 cm^-1 counted as 60): 541.7 J/(mol K)
Rotational constants (GHz): 0.932, 0.173, 0.166

## CC/C=C\C(=O)OCc1ccc([N+](=O)[O-])cc1, C12H13NO4

Harmonic vibrations (cm^-1): 12, 22, 37, 41, 53, 73, 103, 158, 188, 217, 242, 254, 299, 309, 357, 399, 416, 418, 442, 499, 529, 579, 641, 652, 710, 716, 733, 769, 813, 820, 837, 853, 866, 872, 890, 931, 987, 1001, 1010, 1012, 1022, 1037, 1047, 1097, 1124, 1133, 1140, 1198, 1207, 1243, 1265, 1290, 1309, 1338, 1350, 1351, 1386, 1403, 1409, 1451, 1452, 1495, 1498, 1506, 1514, 1536, 1586, 1652, 1657, 1694, 1769, 3041, 3055, 3089, 3113, 3129, 3136, 3150, 3151, 3188, 3205, 3210, 3235, 3236
Zero-point energy: 621 kJ/mol
Entropy at 298.15 K (vibrations below 60 cm^-1 counted as 60): 542.4 J/(mol K)
Rotational constants (GHz): 0.904, 0.198, 0.177

## CC/C=C/C(=O)OCc1ccco1, C10H12O3

Harmonic vibrations (cm^-1): 32, 41, 44, 80, 118, 131, 202, 207, 228, 279, 291, 343, 374, 501, 530, 612, 648, 673, 730, 753, 767, 791, 842, 878, 888, 897, 901, 925, 944, 1002, 1010, 1012, 1036, 1058, 1111, 1112, 1120, 1184, 1201, 1255, 1258, 1297, 1322, 1328, 1338, 1388, 1406, 1424, 1434, 1476, 1480, 1509, 1515, 1541, 1643, 1710, 1775, 3026, 3043, 3054, 3100, 3118, 3125, 3159, 3163, 3212, 3261, 3273, 3290
Zero-point energy: 535 kJ/mol
Entropy at 298.15 K (vibrations below 60 cm^-1 counted as 60): 474.2 J/(mol K)
Rotational constants (GHz): 1.871, 0.319, 0.316

## CC/C=C\C(=O)OCc1ccco1, C10H12O3

Harmonic vibrations (cm^-1): 21, 40, 48, 60, 74, 169, 180, 225, 238, 281, 330, 367, 418, 450, 556, 612, 650, 713, 730, 753, 768, 812, 838, 843, 864, 888, 901, 925, 943, 1002, 1008, 1012, 1036, 1044, 1097, 1111, 1139, 1185, 1211, 1254, 1257, 1266, 1309, 1327, 1350, 1399, 1407, 1432, 1452, 1481, 1494, 1506, 1514, 1541, 1643, 1694, 1768, 3040, 3054, 3102, 3111, 3128, 3134, 3150, 3165, 3204, 3261, 3274, 3291
Zero-point energy: 536 kJ/mol
Entropy at 298.15 K (vibrations below 60 cm^-1 counted as 60): 475.7 J/(mol K)
Rotational constants (GHz): 1.689, 0.389, 0.351